# Conformers of CO/C(Cc1ccc(Cl)cc1)=N\CC(F)(F)F, computed (gas phase, atoms numbered as in the SMILES, hydrogens last, from a machine-learned potential, ±0.1 kcal/mol)

conformer	shape	energy above the lowest (kcal/mol)
1	C1-O2-C3-C4 -6°; O2-C3-C4-C5 -75°; C3-C4-C5-C6 -46°; C3-N12-C13-C14 176°; N12-C13-C14-F15 -179°	0.00
2	C1-O2-C3-C4 -5°; O2-C3-C4-C5 -78°; C3-C4-C5-C6 135°; C3-N12-C13-C14 166°; N12-C13-C14-F15 -61°	0.05
3	C1-O2-C3-C4 10°; O2-C3-C4-C5 72°; C3-C4-C5-C6 -139°; C3-N12-C13-C14 -104°; N12-C13-C14-F15 179°	0.56
4	C1-O2-C3-C4 -11°; O2-C3-C4-C5 -72°; C3-C4-C5-C6 -42°; C3-N12-C13-C14 -102°; N12-C13-C14-F15 -60°	1.11